Calculated positions (Å), relaxed molecules. Atoms in the order of the SMILES, hydrogens last

C1: at (1.309, -0.198, -2.241)
C2: at (1.079, -1.338, -1.590)
O3: at (0.818, -1.513, -0.270)
C4: at (0.914, -0.374, 0.577)
C5: at (-0.300, 0.501, 0.522)
C6: at (-1.444, 0.168, -0.073)
C7: at (-2.628, 1.054, -0.091)
C8: at (-2.651, 2.282, -0.895)
O9: at (-2.486, 2.332, 0.523)
C10: at (1.132, -0.920, 1.987)
N11: at (2.347, -1.692, 2.172)
H12: at (1.519, -0.248, -3.297)
H13: at (1.280, 0.771, -1.770)
H14: at (1.081, -2.293, -2.096)
H15: at (1.799, 0.203, 0.284)
H16: at (-0.232, 1.454, 1.037)
H17: at (-1.539, -0.781, -0.585)
H18: at (-3.583, 0.576, 0.107)
H19: at (-3.592, 2.670, -1.260)
H20: at (-1.765, 2.535, -1.464)
H21: at (0.275, -1.549, 2.233)
H22: at (1.130, -0.084, 2.687)
H23: at (3.162, -1.116, 2.008)
H24: at (2.376, -2.441, 1.494)

Bonds of each atom but hydrogen, with their lengths:
C1: C2 1.333, H12 1.078, H13 1.078
C2: C1 1.333, O3 1.357, H14 1.081
O3: C2 1.357, C4 1.423
C4: O3 1.423, C5 1.497, C10 1.528, H15 1.096
C5: C4 1.497, C6 1.332, H16 1.085
C6: C5 1.332, C7 1.479, H17 1.082
C7: C6 1.479, C8 1.468, O9 1.425, H18 1.086
C8: C7 1.468, O9 1.428, H19 1.081, H20 1.083
O9: C7 1.425, C8 1.428
C10: C4 1.528, N11 1.451, H21 1.091, H22 1.090
N11: C10 1.451, H23 1.011, H24 1.011

Double bonds: C1=C2, C5=C6

SMILES: C=CO[C@@H](/C=C/[C@@H]1CO1)CN


C1: at (1.615, 0.158, -1.693)
O2: at (0.822, -0.339, -0.629)
C3: at (0.245, 0.683, 0.140)
O4: at (-0.654, 1.461, -0.596)
C5: at (-0.367, 0.014, 1.362)
C6: at (-1.230, -1.194, 1.066)
Cl7: at (-2.757, -0.766, 0.215)
H8: at (2.424, 0.785, -1.308)
H9: at (2.038, -0.704, -2.200)
H10: at (1.015, 0.740, -2.391)
H11: at (1.024, 1.385, 0.453)
H12: at (-1.451, 0.940, -0.740)
H13: at (-0.928, 0.757, 1.928)
H14: at (0.454, -0.338, 1.990)
H15: at (-1.538, -1.685, 1.983)
H16: at (-0.714, -1.897, 0.422)

Bonds of each atom but hydrogen, with their lengths:
C1: O2 1.417, H8 1.094, H9 1.086, H10 1.089
O2: C1 1.417, C3 1.403
C3: O2 1.403, O4 1.398, C5 1.522, H11 1.094
O4: C3 1.398, H12 0.963
C5: C3 1.522, C6 1.514, H13 1.090, H14 1.092
C6: C5 1.514, Cl7 1.800, H15 1.085, H16 1.084
Cl7: C6 1.800

SMILES: CO[C@@H](O)CCCl